## Calculated bond lengths and angles (gas phase, atoms numbered as in the SMILES, hydrogens last)

### C=C(CC#N)CO/C=C\C(C)C

bond: length (Å)
C1=C2: 1.331
C2-C3: 1.509
C3-C4: 1.459
C4#N5: 1.156
C2-C6: 1.502
C6-O7: 1.422
O7-C8: 1.370
C8=C9: 1.331
C9-C10: 1.499
C10-C11: 1.527
C10-C12: 1.528
C1-H13: 1.081
C1-H14: 1.081
C3-H15: 1.092
C3-H16: 1.092
C6-H17: 1.093
C6-H18: 1.090
C8-H19: 1.084
C9-H20: 1.084
C10-H21: 1.091
C11-H22: 1.090
C11-H23: 1.090
C11-H24: 1.091
C12-H25: 1.090
C12-H26: 1.089
C12-H27: 1.091

angle: value (degrees)
C1-C2-C3: 124.0
C1-C2-C6: 122.0
C3-C2-C6: 113.9
C2-C3-C4: 113.4
C3-C4-N5: 178.9
C2-C6-O7: 111.9
C6-O7-C8: 113.4
O7-C8-C9: 122.0
C8-C9-C10: 125.5
C9-C10-C11: 110.4
C9-C10-C12: 110.4
C11-C10-C12: 110.5

### C#CC[N@@]1C[C@H]1NC(C)=O

bond: length (Å)
C1#C2: 1.207
C2-C3: 1.470
C3-N4: 1.463
N4-C5: 1.464
C5-C6: 1.477
C6-N7: 1.421
N7-C8: 1.368
C8-C9: 1.508
C8=O10: 1.216
C6-N4: 1.464
C1-H11: 1.062
C3-H12: 1.089
C3-H13: 1.091
C5-H14: 1.080
C5-H15: 1.084
C6-H16: 1.079
N7-H17: 1.004
C9-H18: 1.089
C9-H19: 1.084
C9-H20: 1.089

angle: value (degrees)
C1-C2-C3: 178.1
C2-C3-N4: 117.6
C3-N4-C5: 119.2
C3-N4-C6: 117.6
C5-N4-C6: 60.6
N4-C5-C6: 59.7
C5-C6-N7: 118.5
C5-C6-N4: 59.7
N7-C6-N4: 120.8
C6-N7-C8: 120.7
N7-C8-C9: 114.6
N7-C8-O10: 122.0
C9-C8-O10: 123.3

### NCCOCOCC(=O)O

bond: length (Å)
N1-C2: 1.461
C2-C3: 1.517
C3-O4: 1.418
O4-C5: 1.394
C5-O6: 1.405
O6-C7: 1.413
C7-C8: 1.525
C8=O9: 1.205
C8-O10: 1.321
N1-H11: 1.013
N1-H12: 1.011
C2-H13: 1.095
C2-H14: 1.089
C3-H15: 1.090
C3-H16: 1.095
C5-H17: 1.093
C5-H18: 1.091
C7-H19: 1.089
C7-H20: 1.091
O10-H21: 0.989

angle: value (degrees)
N1-C2-C3: 110.7
C2-C3-O4: 114.6
C3-O4-C5: 114.0
O4-C5-O6: 113.2
C5-O6-C7: 114.6
O6-C7-C8: 117.6
C7-C8-O9: 118.6
C7-C8-O10: 118.9
O9-C8-O10: 122.4

### C[C@@H]1CO[C@@H]2CCC[C@@H]([Si](C)(C)C)C[C@@H]12

bond: length (Å)
C1-C2: 1.517
C2-C3: 1.519
C3-O4: 1.421
O4-C5: 1.435
C5-C6: 1.518
C6-C7: 1.533
C7-C8: 1.536
C8-C9: 1.540
C9-Si10: 1.888
Si10-C11: 1.871
Si10-C12: 1.872
Si10-C13: 1.871
C9-C14: 1.535
C14-C15: 1.523
C15-C2: 1.529
C15-C5: 1.528
C1-H16: 1.090
C1-H17: 1.091
C1-H18: 1.090
C2-H19: 1.095
C3-H20: 1.089
C3-H21: 1.098
C5-H22: 1.096
C6-H23: 1.091
C6-H24: 1.092
C7-H25: 1.093
C7-H26: 1.091
C8-H27: 1.093
C8-H28: 1.095
C9-H29: 1.100
C11-H30: 1.091
C11-H31: 1.091
C11-H32: 1.091
C12-H33: 1.091
C12-H34: 1.092
C12-H35: 1.091
C13-H36: 1.091
C13-H37: 1.091
C13-H38: 1.091
C14-H39: 1.097
C14-H40: 1.093
C15-H41: 1.097

angle: value (degrees)
C1-C2-C3: 114.1
C1-C2-C15: 114.9
C3-C2-C15: 100.9
C2-C3-O4: 106.0
C3-O4-C5: 109.2
O4-C5-C6: 109.6
O4-C5-C15: 106.9
C6-C5-C15: 115.1
C5-C6-C7: 114.3
C6-C7-C8: 116.1
C7-C8-C9: 114.3
C8-C9-Si10: 111.4
C8-C9-C14: 114.7
Si10-C9-C14: 110.7